## Conformers (calculated, gas phase, atoms numbered as in the SMILES, hydrogens last, ±0.1 kcal/mol)

### CN(C)[C@@H]1C[C@H](C(F)F)[C@H](CCc2ccc[nH]2)N1

conformer  shape                                                                                                                                    ΔE (kcal/mol)
1          C1-N2-C4-C5 -178°; C5-C6-C7-F8 60°; C6-C10-C11-C12 -174°; C10-C11-C12-C13 -49°; C11-C12-C13-C14 -103°; hydrogen bond N17-H···N18 2.18 Å  0.00
2          C1-N2-C4-C5 63°; C5-C6-C7-F8 167°; C6-C10-C11-C12 69°; C10-C11-C12-C13 -167°; C11-C12-C13-C14 -104°                                      2.34
3          C1-N2-C4-C5 -61°; C5-C6-C7-F8 59°; C6-C10-C11-C12 -61°; C10-C11-C12-C13 -91°; C11-C12-C13-C14 -97°; hydrogen bond N17-H···N2 2.02 Å      2.69
4          C1-N2-C4-C5 -172°; C5-C6-C7-F8 169°; C6-C10-C11-C12 89°; C10-C11-C12-C13 -49°; C11-C12-C13-C14 112°                                      2.96
5          C1-N2-C4-C5 169°; C5-C6-C7-F8 172°; C6-C10-C11-C12 179°; C10-C11-C12-C13 -174°; C11-C12-C13-C14 126°                                     3.69

### CC(=O)NC/N=C/[Si](C)(C)C

conformer  shape                                                                      ΔE (kcal/mol)
1          C1-C2-N4-C5 -172°; C2-N4-C5-N6 79°; N4-C5-N6-C7 -114°; N6-C7-Si8-C9 134°   0.00
2          C1-C2-N4-C5 -171°; C2-N4-C5-N6 78°; N4-C5-N6-C7 -112°; N6-C7-Si8-C9 -80°   0.14
3          C1-C2-N4-C5 177°; C2-N4-C5-N6 173°; N4-C5-N6-C7 -141°; N6-C7-Si8-C9 -126°  1.27
4          C1-C2-N4-C5 177°; C2-N4-C5-N6 178°; N4-C5-N6-C7 -137°; N6-C7-Si8-C9 -111°  1.35

### COC(=O)c1cccc(P(C)C)c1

conformer  shape                                                  ΔE (kcal/mol)
1          C1-O2-C3-O4 0°; O2-C3-C5-C6 0°; C8-C9-P10-C11 130°     0.00
2          C1-O2-C3-O4 0°; O2-C3-C5-C6 180°; C8-C9-P10-C11 130°   0.08
3          C1-O2-C3-O4 0°; O2-C3-C5-C6 -1°; C8-C9-P10-C11 71°     0.13
4          C1-O2-C3-O4 0°; O2-C3-C5-C6 -180°; C8-C9-P10-C11 -51°  0.32
5          C1-O2-C3-O4 0°; O2-C3-C5-C6 -1°; C8-C9-P10-C11 -136°   0.54

### C=CN1CCC(C=O)CC1

conformer  shape                                ΔE (kcal/mol)
1          C1-C2-N3-C4 7°; C5-C6-C7-O8 1°       0.00
2          C1-C2-N3-C4 143°; C5-C6-C7-O8 -118°  0.42
3          C1-C2-N3-C4 8°; C5-C6-C7-O8 133°     0.53
4          C1-C2-N3-C4 148°; C5-C6-C7-O8 118°   1.33
5          C1-C2-N3-C4 7°; C5-C6-C7-O8 -128°    2.99

### C[Si](C)(C)c1ccnc(-c2ccc(C#N)cc2)n1

conformer  shape                                   ΔE (kcal/mol)
1          C1-Si2-C5-C6 -3°; N8-C9-C10-C11 178°    0.00
2          C1-Si2-C5-C6 179°; N8-C9-C10-C11 -180°  0.81

### NC[C@@H](CC(N)=O)c1ccco1

conformer  shape                                                                                                                        ΔE (kcal/mol)
1          H13-N1-C2-C3 -174°; N1-C2-C3-C4 -52°; C2-C3-C4-C5 -54°; C3-C4-C5-N6 94°; C4-C5-N6-H20 -19°; hydrogen bond N6-H···N1 2.26 Å   0.00
2          H13-N1-C2-C3 -176°; N1-C2-C3-C4 -49°; C2-C3-C4-C5 -57°; C3-C4-C5-N6 95°; C4-C5-N6-H20 -170°; hydrogen bond N6-H···N1 2.25 Å  0.21
3          H13-N1-C2-C3 161°; N1-C2-C3-C4 51°; C2-C3-C4-C5 56°; C3-C4-C5-N6 92°; C4-C5-N6-H20 -12°                                      0.51
4          H13-N1-C2-C3 58°; N1-C2-C3-C4 177°; C2-C3-C4-C5 -176°; C3-C4-C5-N6 -101°; C4-C5-N6-H20 168°                                  1.45
5          H13-N1-C2-C3 -173°; N1-C2-C3-C4 -69°; C2-C3-C4-C5 72°; C3-C4-C5-N6 85°; C4-C5-N6-H20 -15°; hydrogen bond N1-H···O7 2.15 Å    2.24